**Geometry and vibrations, computed (isolated molecules, Å, at the energy minimum)**

C/C(=C\[N+](=O)[O-])CC#N, C5H6N2O2

15
C5H6N2O2
O 0.3197 -1.2506 2.4201
H -0.8286 -0.2547 -2.0881
H 1.4907 -1.3011 -1.2562
O 0.1439 0.7771 3.1785
C -0.2688 0.4556 0.9735
C -1.2230 1.6534 -1.3532
C -0.3318 0.5036 -1.4797
H -0.8175 1.3807 1.0449
H 0.2383 -2.2304 -0.4364
N -1.9284 2.5612 -1.2384
C 0.0913 -0.1236 -0.1718
H 1.5578 -1.5570 0.5005
H 0.5570 0.8104 -2.0340
C 0.9025 -1.3703 -0.3418
N 0.0969 -0.0544 2.2821

Frequencies (harmonic, cm-1): 37, 84, 93, 121, 174, 257, 339, 353, 372, 438, 512, 579, 702, 785, 852, 865, 934, 954, 1005, 1050, 1063, 1205, 1252, 1319, 1380, 1400, 1426, 1464, 1485, 1491, 1588, 1718, 2306, 3047, 3051, 3089, 3111, 3176, 3241
Zero-point energy: 2.995 eV
Entropy at 298.15 K (vibrations below 60 cm^-1 counted as 60): 400.5 J/(mol K)
Rotational constants (GHz): 2.676, 1.060, 0.783

O=C(Cn1ncnn1)c1ccccc1, C9H8N4O

22
C9H8N4O
C 1.6880 -0.9836 1.0747
C 0.1302 -0.9405 -0.7723
C -0.1032 -2.3005 -0.6019
N -0.9883 1.9044 -0.4951
H -3.3717 1.8192 1.4640
C 0.3923 2.0575 -0.8951
C 1.4427 -2.3364 1.2492
H 0.4353 1.8120 -1.9545
H 1.9473 -2.8795 2.0354
C 0.5457 -2.9957 0.4113
H 2.3846 -0.4539 1.7082
H -0.3855 -0.4132 -1.5621
C -2.6880 1.7951 0.6363
H 0.7046 3.0865 -0.7427
H 0.3537 -4.0501 0.5506
C 1.3384 1.1671 -0.0884
N -1.3929 2.0514 0.7556
C 1.0274 -0.2772 0.0666
O 2.3325 1.6692 0.3865
N -3.0489 1.5036 -0.6295
H -0.7935 -2.8113 -1.2573
N -1.9504 1.5759 -1.3395

Frequencies (harmonic, cm-1): 34, 45, 74, 90, 146, 187, 267, 341, 367, 410, 435, 485, 559, 623, 639, 696, 704, 720, 743, 771, 837, 866, 898, 949, 969, 1000, 1016, 1017, 1021, 1040, 1046, 1072, 1108, 1150, 1166, 1177, 1204, 1233, 1295, 1317, 1332, 1338, 1360, 1368, 1425, 1475, 1484, 1492, 1532, 1630, 1649, 1751, 3092, 3158, 3186, 3195, 3202, 3210, 3214, 3297
Zero-point energy: 4.532 eV
Entropy at 298.15 K (vibrations below 60 cm^-1 counted as 60): 441.6 J/(mol K)
Rotational constants (GHz): 1.153, 0.551, 0.438